## Isomers, calculated (gas phase, 298.15 K, ±1.4 kJ/mol)

### C14H18N8OS

isomer,relative enthalpy (kJ/mol)
NN/C(=N/c1ccnnc1)[C@@H]1c2nnsc2O[C@@H]2CCNCC[C@@H]12,1.9
NN/C(=N/c1ccnnc1)[C@@H]1c2nnsc2O[C@H]2CCNCC[C@H]21,0.0
NN/C(=N/c1ccnnc1)[C@@H]1c2nnsc2O[C@H]2CCNCC[C@@H]21,10.9
NN/C(=N/c1ccnnc1)[C@@H]1c2nnsc2O[C@@H]2CCNCC[C@H]12,2.1

### C8H11NS

isomer,relative enthalpy (kJ/mol)
CC[N@@]1C[C@@H]1c1cccs1,0.0
CC[N@@]1C[C@H]1c1cccs1,7.7

### C4H8O3Si

isomer,relative enthalpy (kJ/mol)
CC(=O)CO[SiH2]C=O,130.5
CC(=O)O[SiH2]CC=O,0.0
O=CC[C@@H]([SiH3])C(=O)O,129.6
O=C(O)CCC(=O)[SiH3],145.1